# Calculated reaction energies (gas phase, 298.15 K, ±0.02 to 0.04 eV)

reaction: type | reaction enthalpy (eV)
CC(=O)Cc1cccnc1CO + chlorine (ClCl) = CC(=O)Cc1cc(Cl)cnc1CO + hydrogen chloride (Cl): chlorination of the aromatic ring | -1.226
CC(=O)Cc1cccnc1CO + methane (C) = CC(=O)Cc1cccnc1C + methanol (CO): exchange of groups with methane | 0.282
CC(C)N(O)c1conn1 + nitric acid (O[N+](=O)[O-]) = CC(C)N(O)c1nnoc1[N+](=O)[O-] + water (O): nitration of the aromatic ring with nitric acid | -0.791
CC(C)N(O)c1conn1 + chlorine (ClCl) = CC(C)(Cl)N(O)c1conn1 + hydrogen chloride (Cl): chlorination of a saturated carbon | -1.367
O=C(OCS)c1cccc(F)c1 + chlorine (ClCl) = O=C(OCS)c1cc(F)ccc1Cl + hydrogen chloride (Cl): chlorination of the aromatic ring | -1.002
O=C(OCS)c1cccc(F)c1 + water (O) = O=C(O)c1cccc(F)c1 + OCS: hydrolysis of the C(=O)-O bond | 0.144
C=CCNC(=O)C(N)c1ccc([N+](=O)[O-])cc1 + chlorine (ClCl) = C=CCNC(=O)C(N)c1ccc([N+](=O)[O-])cc1Cl + hydrogen chloride (Cl): chlorination of the aromatic ring | -1.168
C=CCNC(=O)C(N)c1ccc([N+](=O)[O-])cc1 + methane (C) = propene (C=CC) + CNC(=O)C(N)c1ccc([N+](=O)[O-])cc1: exchange of groups with methane | 0.179
CCOc1nnon1 + chlorine (ClCl) = ClCCOc1nnon1 + hydrogen chloride (Cl): chlorination of a saturated carbon | -1.102
CCOc1nnon1 + chlorine (ClCl) = CC(Cl)Oc1nnon1 + hydrogen chloride (Cl): chlorination of a saturated carbon | -1.268
O=C(CCO)Nc1cccc(CO)c1 + chlorine (ClCl) = O=C(CCO)Nc1ccc(Cl)c(CO)c1 + hydrogen chloride (Cl): chlorination of the aromatic ring | -1.285
O=C(CCO)Nc1cccc(CO)c1 + chlorine (ClCl) = O=C(CCO)Nc1cccc(C(O)Cl)c1 + hydrogen chloride (Cl): chlorination of a saturated carbon | -1.428
C1CCCNCC1 + chlorine (ClCl) = ClC1CCCCCN1 + hydrogen chloride (Cl): chlorination of a saturated carbon | -1.638
C1CCCNCC1 + chlorine (ClCl) = ClC1CCCNCC1 + hydrogen chloride (Cl): chlorination of a saturated carbon | -1.389
FC(F)(F)c1ccc(C2NC2c2ccco2)cc1 + chlorine (ClCl) = FC(F)(F)c1ccc(C2(Cl)NC2c2ccco2)cc1 + hydrogen chloride (Cl): chlorination of a saturated carbon | -1.156
FC(F)(F)c1ccc(C2NC2c2ccco2)cc1 + chlorine (ClCl) = FC(F)(F)c1ccc(C2NC2c2cc(Cl)co2)cc1 + hydrogen chloride (Cl): chlorination of the aromatic ring | -1.115
CN(C)CSCS + hydrogen peroxide (OO) = CN(C)CS(=O)CS + water (O): oxidation of the sulfur atom with hydrogen peroxide | -2.255
CN(C)CSCS + chlorine (ClCl) = CN(C)C(Cl)SCS + hydrogen chloride (Cl): chlorination of a saturated carbon | -1.426
NCCC=CCl + hydrogen chloride (Cl) = NCCCC(Cl)Cl: addition of hydrogen chloride to the C=C bond | -0.557
NCCC=CCl + hydrogen bromide (Br) = NCCCC(Cl)Br: addition of hydrogen bromide to the C=C bond | -0.625
NC(=O)COC(=O)C(N)Cc1ccccc1 + methane (C) = acetamide (CC(N)=O) + COC(=O)C(N)Cc1ccccc1: exchange of groups with methane | 0.224
NC(=O)COC(=O)C(N)Cc1ccccc1 + nitric acid (O[N+](=O)[O-]) = NC(=O)COC(=O)C(N)Cc1ccc([N+](=O)[O-])cc1 + water (O): nitration of the aromatic ring with nitric acid | -1.249